# Computed reaction energies (isolated molecules, 298.15 K, from a machine-learned potential, ±0.7 kcal/mol)

reaction	type	ΔH (kcal/mol)	ΔG (kcal/mol)
CN(C)COC(=O)NCO + ClCl → CN(C)COC(=O)NC(O)Cl + Cl	chlorination of a saturated carbon	-30.0	-29.6
CN(C)COC(=O)NCS + O → CN(C)COC(=O)O + NCS	hydrolysis of the C(=O)-N bond	7.4	5.8